## Enthalpies of isomers, computed (gas phase, 298.15 K)

### C7H12N2O4 (±0.2 kcal/mol)

isomer	enthalpy above the lowest of these (kcal/mol)
CC(=O)N[C@@H]1CCC[C@@H]([N+](=O)[O-])O1	0.0
CC(=O)N[C@@H]1CCC[C@H]([N+](=O)[O-])O1	1.0

### C11H9FN2 (±0.6 kcal/mol)

isomer	enthalpy above the lowest of these (kcal/mol)
Nc1ncccc1-c1ccc(F)cc1	0.0
Nc1cccnc1-c1ccc(F)cc1	5.4
N#CC[C@@H](C#N)Cc1ccc(F)cc1	17.9

### C8H11N3O2 (±0.2 kcal/mol)

isomer	enthalpy above the lowest of these (kcal/mol)
CC(=O)Nc1cc(C)n(/C=N/O)c1	0.0
CC(=O)Nc1cc(C)n(/C=N\O)c1	1.1

### C14H15N7O2 (±1 kcal/mol)

isomer	enthalpy above the lowest of these (kcal/mol)
CO/C(=C/NC(=O)N[C@@H]1CCc2ccnnc21)c1ncncn1	0.0
Nc1ccc(/C=N/c2nnn[nH]2)c2c(CCO)cc(NO)cc12	40.2
COC(=O)[C@@]1(CN)NCN[C@H]1C#Cc1cc2cnnnc2cn1	62.3
CO[C@@]1(N)NC[C@@]1(C#Cn1cncn1)CC(=O)c1cnccn1	64.2